# Proton affinities (calculated, gas phase, 298.15 K, ±0.02 eV)

## CO[SiH2]OCC(=O)OC

ion formed             atom  proton affinity (eV)
CO[SiH2]OCC(=[OH+])OC  O     9.114
COC(=O)CO[SiH2][OH+]C  O     9.102
CO[SiH2][OH+]CC(=O)OC  O     8.598

## CC1CCC(=O)N1

ion formed        atom  proton affinity (eV)
CC1CCC(=[OH+])N1  O     9.316